Computed enthalpies of isomers (isolated molecules, 298.15 K)

**C9H7N3O3 (±3 kJ/mol)**

isomer	ΔH relative to the lowest isomer listed (kJ/mol)
CC(=O)Nc1cc(C#N)cc([N+](=O)[O-])c1	0
Nc1cc(-c2ccc([N+](=O)[O-])cc2)on1	130
Nc1ccc(-c2cc([N+](=O)[O-])on2)cc1	173

**C12H17NO2 (±1 kJ/mol)**

isomer	ΔH relative to the lowest isomer listed (kJ/mol)
C=C(C)[C@@H](O)[C@@H](O)Cc1ccc(N)cc1	0
C=C(C)[C@@H](O)[C@H](O)Cc1ccc(N)cc1	3